Bonds broken and formed (calculated, isolated molecules, 298.15 K, bond dissociation enthalpies in kJ/mol, ±3 kJ/mol):

N#CN(c1ncccn1)S(=O)(=O)c1ncc(NCC=O)s1 + methane (C) → acetaldehyde (CC=O) + CNc1cnc(S(=O)(=O)N(C#N)c2ncccn2)s1: ΔH 22.0 kJ/mol
  broken: C-C in N#CN(c1ncccn1)S(=O)(=O)c1ncc(NCC=O)s1 312.4, C-H in methane (C) 438.0
  formed: C-C in acetaldehyde (CC=O) 353.0, C-H in CNc1cnc(S(=O)(=O)N(C#N)c2ncccn2)s1 375.4